## Computed acidities (isolated molecules, 298.15 K, from a machine-learned potential, ±2 kJ/mol)

### C=Cc1cnc(O)cn1

| ion formed | atom | deprotonation enthalpy (kJ/mol) |
| --- | --- | --- |
| C=Cc1cnc([O-])cn1 | O | 1407.3 |

### CC(=O)Nc1ccc(Cl)o1

| ion formed | atom | deprotonation enthalpy (kJ/mol) |
| --- | --- | --- |
| CC(=O)[N-]c1ccc(Cl)o1 | N | 1418.2 |
| [CH2-]C(=O)Nc1ccc(Cl)o1 | C | 1521.2 |